**Isomers, calculated (isolated molecules, 298.15 K)**

C11H18F5NO2Si (±1.3 kJ/mol):

isomer: relative enthalpy (kJ/mol)
- CC(=O)C(F)(F)N1C[C@@H](OC(F)(F)F)C[C@@H]1[Si](C)(C)C: 3
- CC(=O)C(F)(F)N1C[C@@H](OC(F)(F)F)C[C@H]1[Si](C)(C)C: 0

C8H10O3S (±0.9 kJ/mol):

- C#CCCOC(=O)/C=C\[S@@](C)=O: 10
- C#CCCOC(=O)/C=C/[S@@](C)=O: 0

C15H18O3 (±1.2 kJ/mol):

- O=C(O)[C@@]12CCC[C@H]1CC[C@H]2Oc1ccccc1: 52
- O=C(O)[C@@]12CCC[C@H]1CC[C@@H]2Oc1ccccc1: 45
- O=C(O)[C@@]12CCC[C@@H]1CC[C@H]2Oc1ccccc1: 1
- O=C(O)[C@@]12CCC[C@@H]1CC[C@@H]2Oc1ccccc1: 0

C6H8OSi (±1.5 kJ/mol):

- C#C/C=C\[C@@H]([SiH3])C=O: 239
- C#CCCO[SiH2]C#C: 209
- C#CCO[SiH2]C#CC: 201
- C=Cc1ccc([SiH3])o1: 101
- Oc1cccc([SiH3])c1: 0

C8H11NO (±1.9 kJ/mol):

- C#C[C@@H]1CCC(=O)[C@@H](N)C1: 152
- N#CC[C@@H](C=O)CC1CC1: 127
- CCOCc1ccccn1: 51
- CC(C)Oc1cccnc1: 37
- NCCc1cccc(O)c1: 0

C14H23N3O (±3 kJ/mol):

- C[C@@H]1CCCCC[C@H]1N(C)c1ccc(/C=N\O)[nH]1: 14
- C=C[C@@H]1NC[C@@H](C)[C@@H]1CNc1c[nH]c(OCC)c1: 0

C11H15NS (±1 kJ/mol):

- CN(C)c1cccc(/C=C\CS)c1: 6
- CN(C)c1cccc(/C=C/CS)c1: 0

C6H7FO4 (±0.9 kJ/mol):

- O=C(O)C/C=C/C(=O)OCF: 1
- O=C(O)C/C=C\C(=O)OCF: 0